Computed vibrations (gas phase, harmonic)

C=CCC(=O)C[C@@H](O)CN, C7H13NO2

Harmonic vibrations (cm^-1): 34, 50, 81, 106, 115, 187, 208, 252, 265, 324, 395, 423, 464, 503, 549, 596, 604, 718, 826, 842, 880, 923, 937, 945, 958, 990, 1012, 1021, 1083, 1097, 1133, 1167, 1191, 1235, 1253, 1294, 1322, 1324, 1345, 1382, 1384, 1410, 1440, 1465, 1475, 1479, 1503, 1661, 1698, 1765, 2971, 3009, 3022, 3060, 3086, 3117, 3119, 3144, 3176, 3238, 3519, 3609, 3712
Zero-point energy: 124.5 kcal/mol
Entropy at 298.15 K (vibrations below 60 cm^-1 counted as 60): 443.7 J/(mol K)
Rotational constants (GHz): 2.191, 0.703, 0.663

CC(C)CC(=O)N(C)CCCl, C8H16ClNO

Harmonic vibrations (cm^-1): 28, 55, 65, 98, 123, 144, 160, 178, 230, 234, 262, 274, 338, 382, 415, 433, 448, 522, 599, 626, 687, 795, 854, 899, 914, 933, 936, 979, 992, 1049, 1052, 1129, 1134, 1148, 1164, 1207, 1210, 1250, 1268, 1308, 1316, 1360, 1372, 1390, 1404, 1406, 1420, 1449, 1459, 1463, 1487, 1494, 1495, 1500, 1504, 1511, 1521, 1532, 1712, 3018, 3023, 3026, 3040, 3055, 3063, 3068, 3094, 3100, 3102, 3110, 3112, 3121, 3132, 3145, 3173
Zero-point energy: 148.2 kcal/mol
Entropy at 298.15 K (vibrations below 60 cm^-1 counted as 60): 483.7 J/(mol K)
Rotational constants (GHz): 1.682, 0.444, 0.432

NC(=O)n1cnc(Oc2cccnc2NO)n1, C8H8N6O3

Harmonic vibrations (cm^-1): 34, 46, 60, 110, 128, 145, 171, 197, 241, 263, 287, 345, 367, 397, 422, 456, 486, 536, 572, 583, 600, 617, 634, 635, 680, 721, 764, 765, 795, 814, 836, 859, 909, 939, 954, 988, 1022, 1038, 1050, 1082, 1115, 1130, 1179, 1213, 1287, 1294, 1300, 1307, 1350, 1377, 1420, 1454, 1487, 1491, 1504, 1516, 1576, 1612, 1635, 1647, 1834, 3188, 3207, 3221, 3290, 3531, 3602, 3688, 3752
Zero-point energy: 114.0 kcal/mol
Entropy at 298.15 K (vibrations below 60 cm^-1 counted as 60): 497.0 J/(mol K)
Rotational constants (GHz): 0.888, 0.315, 0.279

O=C1C[C@@H](S)CN1Br, C4H6BrNOS

Harmonic vibrations (cm^-1): 84, 125, 155, 188, 226, 253, 303, 381, 464, 562, 593, 709, 795, 890, 934, 940, 973, 1076, 1112, 1164, 1183, 1234, 1235, 1268, 1319, 1332, 1386, 1469, 1529, 1801, 2694, 3022, 3058, 3081, 3127, 3147
Zero-point energy: 62.6 kcal/mol
Entropy at 298.15 K (vibrations below 60 cm^-1 counted as 60): 389.4 J/(mol K)
Rotational constants (GHz): 2.611, 0.584, 0.488

C#CCc1ccc(-c2ccc(N)cc2)s1, C13H11NS

Harmonic vibrations (cm^-1): 26, 43, 61, 76, 123, 150, 224, 258, 276, 280, 314, 340, 373, 413, 424, 435, 499, 535, 570, 586, 624, 644, 647, 656, 664, 734, 752, 776, 815, 828, 834, 847, 888, 951, 954, 956, 971, 973, 1033, 1062, 1092, 1139, 1147, 1201, 1234, 1240, 1287, 1309, 1313, 1343, 1358, 1380, 1466, 1479, 1520, 1564, 1600, 1626, 1656, 1674, 2181, 3037, 3070, 3170, 3171, 3186, 3193, 3209, 3224, 3463, 3568, 3671
Zero-point energy: 126.3 kcal/mol
Entropy at 298.15 K (vibrations below 60 cm^-1 counted as 60): 490.9 J/(mol K)
Rotational constants (GHz): 2.437, 0.214, 0.199